## Calculated reaction enthalpies from bond strengths (gas phase, 298.15 K, bond dissociation enthalpies in kJ/mol, ±2 kJ/mol)

O=C(O)c1cccnc1F + C → CO + O=Cc1cccnc1F: ΔH 123 kJ/mol
  broken: O-C in O=C(O)c1cccnc1F 455, C-H in C 438
  formed: O-C in CO 384, C-H in O=Cc1cccnc1F 386

O=Cc1ccccn1 + BrBr → O=Cc1ncccc1Br + Br: ΔH -23 kJ/mol
  broken: C-H in O=Cc1ccccn1 482, Br-Br in BrBr 192
  formed: C-Br in O=Cc1ncccc1Br 332, H-Br in Br 365

O=Cc1cccnc1Br + O → Oc1cccnc1Br + C=O: ΔH 57 kJ/mol
  broken: C-C in O=Cc1cccnc1Br 410, O-H in O 496
  formed: C-O in Oc1cccnc1Br 481, C-H in C=O 368